Conformers (computed, isolated molecules, atoms numbered as in the SMILES, hydrogens last, ±0.1 kcal/mol):

CC[C@H]1[C@@H](/N=C/[C@H]2CC[C@@H](O)N2)CN1CNc1ccccc1

conformer: shape | energy above the lowest (kcal/mol)
1: C1-C2-C3-C4 69°; C3-C4-N5-C6 -131°; N5-C6-C7-C8 -97°; C9-C10-O11-H37 71°; C13-N14-C15-N16 67°; hydrogen bond O11-H···N5 1.97 Å | 0.00
2: C1-C2-C3-C4 70°; C3-C4-N5-C6 -123°; N5-C6-C7-C8 -94°; C9-C10-O11-H37 104°; C13-N14-C15-N16 176°; hydrogen bond O11-H···N5 1.98 Å | 1.15
3: C1-C2-C3-C4 73°; C3-C4-N5-C6 -120°; N5-C6-C7-C8 139°; C9-C10-O11-H37 -177°; C13-N14-C15-N16 -170° | 4.56
4: C1-C2-C3-C4 -171°; C3-C4-N5-C6 -126°; N5-C6-C7-C8 119°; C9-C10-O11-H37 145°; C13-N14-C15-N16 -52° | 5.46
5: C1-C2-C3-C4 72°; C3-C4-N5-C6 -131°; N5-C6-C7-C8 7°; C9-C10-O11-H37 -179°; C13-N14-C15-N16 76° | 7.41

CC[C@H]1[C@@H](/N=C/[C@@H]2CC[C@H](O)N2)CN1CNc1ccccc1

1: C1-C2-C3-C4 -76°; C3-C4-N5-C6 -127°; N5-C6-C7-C8 94°; C9-C10-O11-H37 -99°; C13-N14-C15-N16 -178°; hydrogen bond O11-H···N5 1.99 Å | 0.00
2: C1-C2-C3-C4 75°; C3-C4-N5-C6 -133°; N5-C6-C7-C8 -125°; C9-C10-O11-H37 73°; C13-N14-C15-N16 -57° | 0.94
3: C1-C2-C3-C4 -72°; C3-C4-N5-C6 -125°; N5-C6-C7-C8 -116°; C9-C10-O11-H37 -147°; C13-N14-C15-N16 180° | 1.24
4: C1-C2-C3-C4 -80°; C3-C4-N5-C6 120°; N5-C6-C7-C8 92°; C9-C10-O11-H37 -94°; C13-N14-C15-N16 79°; hydrogen bond O11-H···N5 1.94 Å | 1.27
5: C1-C2-C3-C4 -171°; C3-C4-N5-C6 -131°; N5-C6-C7-C8 -123°; C9-C10-O11-H37 72°; C13-N14-C15-N16 -177° | 3.28